# Bond dissociation enthalpies, computed (isolated molecules, 298.15 K, from a machine-learned potential, ±0.5 kcal/mol)

## C=CC(SC#N)C(C)=O

bond,radicals formed,bond dissociation enthalpy (kcal/mol)
C-H,[CH]=CC(SC#N)C(C)=O + hydrogen atom ([H]),112.4
C-H,C=[C]C(SC#N)C(C)=O + hydrogen atom ([H]),109.3
C-S,C=CC([S])C(C)=O + [C]#N,102.2
C-H,[CH2]C(=O)C(C=C)SC#N + hydrogen atom ([H]),96.1
C-C,vinyl radical ([CH]=C) + CC(=O)[CH]SC#N,88.3
C-C,C=CC([C]=O)SC#N + methyl radical ([CH3]),86.9
C-H,C=C[C](SC#N)C(C)=O + hydrogen atom ([H]),80.9
C-C,C=C[CH]SC#N + acetyl radical (C[C]=O),66.6
C-S,C=C[CH]C(C)=O + N#C[S],50.7

## C=CC(SC#N)C(F)(F)F

bond,radicals formed,bond dissociation enthalpy (kcal/mol)
C-F,C=CC(SC#N)[C](F)F + fluorine atom ([F]),124.8
C-H,[CH]=CC(SC#N)C(F)(F)F + hydrogen atom ([H]),112.0
C-H,C=[C]C(SC#N)C(F)(F)F + hydrogen atom ([H]),110.0
C-S,C=CC([S])C(F)(F)F + [C]#N,99.8
C-C,vinyl radical ([CH]=C) + N#CS[CH]C(F)(F)F,97.5
C-H,C=C[C](SC#N)C(F)(F)F + hydrogen atom ([H]),86.6
C-C,C=C[CH]SC#N + F[C](F)F,78.9
C-S,C=C[CH]C(F)(F)F + N#C[S],52.6